Computed bond dissociation enthalpies of C#CCC(=O)Nc1cccc(C(F)(F)F)c1 (gas phase, 298.15 K, machine-learned potential, ±3 kJ/mol)

bond	radicals formed	bond dissociation enthalpy (kJ/mol)
C-C	C#C[CH2] + O=[C]Nc1cccc(C(F)(F)F)c1	324.7
C-H	C#C[CH]C(=O)Nc1cccc(C(F)(F)F)c1 + [H]	361.4
C-N	C#CC[C]=O + [NH]c1cccc(C(F)(F)F)c1	366.6
N-H	C#CCC(=O)[N]c1cccc(C(F)(F)F)c1 + [H]	418.1
C-C	C#CCC(=O)Nc1c[c]ccc1 + F[C](F)F	461.9
C-H	C#CCC(=O)Nc1c[c]cc(C(F)(F)F)c1 + [H]	473.9
C-N	C#CCC([NH])=O + FC(F)(F)c1c[c]ccc1	474.9
C-H	C#CCC(=O)Nc1[c]ccc(C(F)(F)F)c1 + [H]	476.3
C-H	C#CCC(=O)Nc1[c]c(C(F)(F)F)ccc1 + [H]	479.9
C-H	C#CCC(=O)Nc1cc[c]c(C(F)(F)F)c1 + [H]	480.6
C-F	C#CCC(=O)Nc1cccc([C](F)F)c1 + [F]	500.5
C-C	[C]#C + [CH2]C(=O)Nc1cccc(C(F)(F)F)c1	509.9
C-H	[C]#CCC(=O)Nc1cccc(C(F)(F)F)c1 + [H]	559.7